# Electron affinities of radicals (computed, isolated molecules, 298.15 K, ±0.5 kcal/mol)

radical,anion,electron affinity (kcal/mol)
[O]CCc1nc(O)ns1,[O-]CCc1nc(O)ns1,67.8
[O]c1nsc(CCO)n1,[O-]c1nsc(CCO)n1,72.2
[O]CCc1nc2ccccc2o1,[O-]CCc1nc2ccccc2o1,52.2
[O]CCc1nc[nH]n1,[O-]CCc1nc[nH]n1,43.0
OCCC1=N[N]C=N1,OCCc1nc[n-]n1,83.2
[O]CCc1nccnc1OCN1CCC2CCCC3CCOC32C1,[O-]CCc1nccnc1OCN1CCC2CCCC3CCOC32C1,58.0
[O]CCc1nccnn1,[O-]CCc1nccnn1,50.6
[O]CCc1nccs1,[O-]CCc1nccs1,56.2
OCCC1=NC=N[N]1,OCCc1ncn[n-]1,83.1
[O]CCc1ncncn1,[O-]CCc1ncncn1,52.8
[O]CCc1ncsn1,[O-]CCc1ncsn1,48.2
[O]CCc1nn[nH]c1F,[O-]CCc1nn[nH]c1F,49.7
OCCC1=C(F)[N]N=N1,OCCc1nn[n-]c1F,85.7
OCCC1=NN=N[N]1,OCCc1nnn[n-]1,98.3
[O]CCc1noc(O)n1,[O-]CCc1noc(O)n1,50.6
[O]c1nc(CCO)no1,[O-]c1nc(CCO)no1,86.0